# Calculated reaction enthalpies from bond strengths (isolated molecules, 298.15 K, bond dissociation enthalpies in kcal/mol, ±0.5 kcal/mol)

OOC=CCc1ccccc1 + F -> Fc1ccccc1 + CC=COO
Broken: C-C in OOC=CCc1ccccc1 87.2, F-H in F 136.3
Formed: C-F in Fc1ccccc1 126.6, C-H in CC=COO 86.2
ΔH = 223.5 - 212.8 = 10.7 kcal/mol